## Geometry and vibrations, calculated (isolated molecules, Å, at the energy minimum)

### COC[C@H](CN)C(C)C, C7H17NO

26
C7H17NO
H 2.15 -1.38 -1.86
H -0.22 -1.06 -1.07
C -0.14 -1.47 2.81
H 2.61 0.09 -1.01
H 1.43 0.05 1.49
H -0.77 0.65 -2.73
H 0.59 -0.30 -3.32
O -0.38 -0.93 1.54
H 0.07 1.01 2.07
H -0.74 -2.36 2.91
C 0.47 -0.21 -1.17
C 0.12 0.80 -0.07
H -2.23 -0.34 0.41
H 0.87 1.31 -2.66
H 0.92 -1.73 2.94
H -0.41 -0.76 3.60
C 0.27 0.40 -2.55
C 1.89 -0.73 -1.02
H 0.80 1.65 -0.17
H -1.35 2.01 -1.07
C -1.30 1.36 -0.20
H -3.23 0.70 -0.37
H 2.03 -1.31 -0.11
N -2.30 0.30 -0.36
H -1.49 2.00 0.68
C 0.36 0.26 1.33

Vibrational wavenumbers, cm⁻¹: 59, 78, 98, 137, 170, 208, 231, 245, 269, 308, 332, 344, 387, 417, 422, 526, 683, 784, 864, 883, 928, 947, 962, 979, 991, 1032, 1072, 1128, 1156, 1174, 1182, 1187, 1195, 1214, 1238, 1266, 1294, 1335, 1352, 1373, 1401, 1406, 1415, 1419, 1439, 1481, 1492, 1499, 1501, 1508, 1513, 1518, 1528, 1543, 1655, 2962, 2974, 2993, 2999, 3018, 3021, 3024, 3048, 3067, 3074, 3091, 3102, 3113, 3125, 3140, 3505, 3596
Zero-point energy: 151.0 kcal/mol
Entropy at 298.15 K (vibrations below 60 cm^-1 counted as 60): 434.8 J/(mol K)
Rotational constants (GHz): 1.942, 1.206, 0.881

### COC[C@H](CN)C1CC1, C7H15NO

24
C7H15NO
O -1.29 -0.71 -1.77
H -2.26 -1.16 -3.49
H -1.54 1.29 0.77
N -1.30 -0.13 2.36
C -0.22 0.05 -1.27
H -0.39 1.12 -1.47
H 0.07 -1.25 0.39
H 2.55 -0.96 0.03
H 0.72 -0.24 -1.77
C 1.89 0.02 1.91
C 2.49 -0.01 0.53
C -1.43 -0.55 -3.16
H -0.59 0.43 2.83
H 1.55 -0.92 2.33
C -1.37 0.22 0.95
C -0.09 -0.18 0.23
H 3.30 0.67 0.32
H 2.31 0.71 2.63
H 1.03 1.64 0.69
H -1.63 0.50 -3.42
H -2.20 -0.32 0.50
H -2.18 0.08 2.81
C 1.11 0.56 0.75
H -0.52 -0.87 -3.69

Vibrational wavenumbers, cm⁻¹: 75, 92, 99, 122, 142, 204, 231, 262, 276, 333, 372, 397, 462, 585, 773, 819, 830, 855, 902, 931, 957, 991, 1006, 1053, 1078, 1082, 1095, 1140, 1148, 1162, 1179, 1190, 1206, 1222, 1230, 1248, 1258, 1296, 1329, 1354, 1415, 1434, 1439, 1475, 1481, 1500, 1511, 1516, 1521, 1526, 1654, 2951, 2960, 2991, 3007, 3041, 3045, 3103, 3132, 3138, 3141, 3147, 3227, 3240, 3507, 3593
Zero-point energy: 136.8 kcal/mol
Entropy at 298.15 K (vibrations below 60 cm^-1 counted as 60): 422.8 J/(mol K)
Rotational constants (GHz): 2.246, 0.996, 0.731

### COC[C@H](CN)CC#N, C6H12N2O

21
C6H12N2O
N 2.86 -0.19 0.72
O -1.84 -0.72 -0.20
H -3.28 0.76 -0.41
H 1.56 1.41 0.46
H 1.77 -0.84 -1.52
C -0.90 0.10 0.46
C 0.64 0.85 -1.96
C -3.16 -0.24 -0.00
H 3.58 0.46 1.01
H 2.95 -1.01 1.31
C 1.54 0.41 0.89
H 0.04 -1.14 -1.83
N 0.53 1.92 -2.39
C 0.76 -0.47 -1.35
H -1.08 0.09 1.54
H 1.24 0.51 1.94
H -3.42 -0.23 1.06
C 0.49 -0.42 0.16
H -3.83 -0.92 -0.53
H -0.99 1.14 0.12
H 0.54 -1.45 0.52

Vibrational wavenumbers, cm⁻¹: 42, 75, 98, 147, 153, 161, 233, 238, 280, 350, 369, 382, 417, 552, 626, 821, 851, 879, 931, 976, 994, 1033, 1090, 1120, 1136, 1168, 1187, 1205, 1242, 1256, 1277, 1310, 1338, 1360, 1392, 1433, 1442, 1470, 1484, 1501, 1512, 1518, 1530, 1663, 2292, 2974, 2992, 3000, 3011, 3041, 3058, 3074, 3085, 3138, 3145, 3511, 3599
Zero-point energy: 114.6 kcal/mol
Entropy at 298.15 K (vibrations below 60 cm^-1 counted as 60): 425.7 J/(mol K)
Rotational constants (GHz): 2.025, 1.087, 0.813

### COC[C@H](CN)CC(F)(F)F, C6H12F3NO

23
C6H12F3NO
H 1.16 2.28 -0.18
C -1.71 1.97 0.08
H 1.55 -1.26 -0.82
H 0.12 0.61 -1.52
C 1.31 1.25 0.13
H 0.75 1.72 2.04
N 1.40 1.10 1.59
O -0.41 -1.88 -0.96
C -0.13 -3.26 -0.83
H -0.93 -3.80 -1.33
H -1.12 0.33 1.26
C 0.58 -1.09 -0.33
F -1.05 2.85 0.85
C -1.16 0.58 0.20
H 2.32 1.37 1.91
H -1.89 -0.09 -0.27
F -3.00 2.02 0.47
H 2.26 0.92 -0.30
C 0.20 0.37 -0.45
F -1.66 2.44 -1.17
H -0.09 -3.55 0.22
H 0.68 -1.37 0.72
H 0.82 -3.51 -1.30

Vibrational wavenumbers, cm⁻¹: 41, 77, 86, 96, 118, 162, 191, 230, 238, 268, 296, 332, 376, 423, 495, 544, 551, 607, 683, 827, 855, 879, 922, 939, 975, 1016, 1079, 1096, 1130, 1148, 1172, 1184, 1205, 1224, 1240, 1264, 1291, 1300, 1334, 1368, 1380, 1411, 1431, 1435, 1482, 1494, 1500, 1513, 1517, 1533, 1669, 2981, 2996, 3028, 3029, 3052, 3062, 3077, 3078, 3138, 3142, 3519, 3600
Zero-point energy: 119.1 kcal/mol
Entropy at 298.15 K (vibrations below 60 cm^-1 counted as 60): 459.6 J/(mol K)
Rotational constants (GHz): 1.478, 0.651, 0.520

### COC[C@H](CN)Cc1ccc(F)cc1, C11H16FNO

30
C11H16FNO
C 1.18 -0.86 -0.09
H 1.76 3.76 -0.61
H 2.21 -0.87 0.28
H -3.37 -2.50 -0.04
H -2.72 -2.99 -1.61
C 1.53 1.63 -0.33
C -1.21 -1.21 0.65
C 0.41 2.89 -2.01
C 0.04 0.54 -1.85
H 2.22 1.57 0.51
C -0.22 1.75 -2.48
H 1.08 -1.67 -0.82
H 0.51 -2.14 1.47
H 1.83 0.59 3.46
H -1.85 -1.49 1.50
H 2.02 -0.98 3.11
N 1.75 -0.09 2.71
O -1.35 -2.17 -0.38
H -2.99 -1.27 -1.26
C 0.92 0.46 -0.77
C 0.24 -1.15 1.09
C -2.68 -2.23 -0.84
C 0.37 -0.15 2.22
H -0.89 1.82 -3.32
H 0.10 0.84 1.86
C 1.28 2.85 -0.94
H -0.44 -0.37 -2.21
H -1.54 -0.23 0.29
H -0.35 -0.41 3.01
F 0.16 4.07 -2.61

Vibrational wavenumbers, cm⁻¹: 33, 56, 68, 90, 110, 146, 158, 192, 219, 239, 252, 332, 355, 369, 402, 425, 428, 431, 507, 549, 595, 645, 717, 768, 824, 838, 846, 863, 869, 899, 965, 969, 988, 994, 1037, 1044, 1082, 1100, 1111, 1122, 1164, 1176, 1185, 1204, 1231, 1237, 1252, 1259, 1266, 1305, 1318, 1332, 1349, 1364, 1395, 1432, 1439, 1452, 1481, 1490, 1499, 1511, 1521, 1529, 1550, 1641, 1657, 1659, 2970, 2983, 2991, 3002, 3020, 3046, 3065, 3069, 3118, 3137, 3180, 3181, 3210, 3212, 3497, 3584
Zero-point energy: 161.3 kcal/mol
Entropy at 298.15 K (vibrations below 60 cm^-1 counted as 60): 497.9 J/(mol K)
Rotational constants (GHz): 0.882, 0.450, 0.328